**Calculated electron affinities of radicals (isolated molecules, 298.15 K, from a machine-learned potential, ±2 kJ/mol)**

| radical | anion | electron affinity (kJ/mol) |
| --- | --- | --- |
| C=C[C](c1cccs1)S(C)=O | C=C[C-](c1cccs1)S(C)=O | 182 |
| Cc1ccc([C](C=O)CB(O)O)cc1 | Cc1ccc([C-](C=O)CB(O)O)cc1 | 194 |
| [CH2]S(=O)C(C=C)c1cccs1 | C=CC(c1cccs1)S([CH2-])=O | 194 |
| CN(C)CNC(=O)[N]Cc1ccccc1 | CN(C)CNC(=O)[N-]Cc1ccccc1 | 259 |
| CN(C)C[N]C(=O)NCc1ccccc1 | CN(C)C[N-]C(=O)NCc1ccccc1 | 260 |
| O=C(O)c1nc([S])cs1 | O=C(O)c1nc([S-])cs1 | 289 |
| CC(C)c1cccnc1C([NH])=O | CC(C)c1cccnc1C([NH-])=O | 291 |
| [C]#Cc1cocc1C=O | [C-]#Cc1cocc1C=O | 337 |
| Cc1ccc(C(C=O)CB([O])O)cc1 | Cc1ccc(C(C=O)CB([O-])O)cc1 | 339 |
| [O]C(=O)c1nc(S)cs1 | O=C([O-])c1nc(S)cs1 | 396 |